Conformers (computed, isolated molecules, atoms numbered as in the SMILES, hydrogens last, machine-learned potential, ±0.4 kJ/mol):

CC(C)[C@H]1C[C@H]2CCS[C@]21OC[C@@H]1CCCc2ccccc21:

conformer	shape	relative energy (kJ/mol)
1	C1-C2-C4-C5 -170°; S9-C10-O11-C12 -65°; C10-O11-C12-C13 168°; O11-C12-C13-C14 68°	0.00
2	C1-C2-C4-C5 66°; S9-C10-O11-C12 -61°; C10-O11-C12-C13 113°; O11-C12-C13-C14 -161°	7.61
3	C1-C2-C4-C5 -169°; S9-C10-O11-C12 -51°; C10-O11-C12-C13 -80°; O11-C12-C13-C14 -54°	11.69
4	C1-C2-C4-C5 -168°; S9-C10-O11-C12 -179°; C10-O11-C12-C13 -172°; O11-C12-C13-C14 -168°	15.08
5	C1-C2-C4-C5 67°; S9-C10-O11-C12 172°; C10-O11-C12-C13 165°; O11-C12-C13-C14 -57°	15.87

CC(C)[C@H]1C[C@H]2CCS[C@@]21OC[C@H]1CCCc2ccccc21:

conformer	shape	relative energy (kJ/mol)
1	C1-C2-C4-C5 -175°; S9-C10-O11-C12 -63°; C10-O11-C12-C13 149°; O11-C12-C13-C14 57°	0.00
2	C1-C2-C4-C5 59°; S9-C10-O11-C12 -60°; C10-O11-C12-C13 126°; O11-C12-C13-C14 59°	0.23
3	C1-C2-C4-C5 61°; S9-C10-O11-C12 -61°; C10-O11-C12-C13 158°; O11-C12-C13-C14 180°	0.40
4	C1-C2-C4-C5 -176°; S9-C10-O11-C12 -60°; C10-O11-C12-C13 150°; O11-C12-C13-C14 -180°	3.52
5	C1-C2-C4-C5 180°; S9-C10-O11-C12 -63°; C10-O11-C12-C13 177°; O11-C12-C13-C14 150°	6.57

CC(C)[C@H]1C[C@H]2CCS[C@@]21OC[C@@H]1CCCc2ccccc21:

conformer	shape	relative energy (kJ/mol)
1	C1-C2-C4-C5 -175°; S9-C10-O11-C12 -60°; C10-O11-C12-C13 154°; O11-C12-C13-C14 66°	0.00
2	C1-C2-C4-C5 57°; S9-C10-O11-C12 -61°; C10-O11-C12-C13 176°; O11-C12-C13-C14 -158°	9.49
3	C1-C2-C4-C5 69°; S9-C10-O11-C12 15°; C10-O11-C12-C13 -99°; O11-C12-C13-C14 -61°	13.19
4	C1-C2-C4-C5 69°; S9-C10-O11-C12 38°; C10-O11-C12-C13 -138°; O11-C12-C13-C14 -59°	14.80
5	C1-C2-C4-C5 -28°; S9-C10-O11-C12 -63°; C10-O11-C12-C13 161°; O11-C12-C13-C14 64°	14.91

CC(C)[C@H]1C[C@H]2CCS[C@H]3CCCS[C@]23S1:

conformer	shape	relative energy (kJ/mol)
1	C1-C2-C4-C5 -173°; C5 on C6 equatorial; C11 on C10 equatorial; S14 on C15 equatorial; S16 on C15 axial; S9 on C10 equatorial; S16 on C15 axial; C6 on C15 equatorial	0.00
2	C1-C2-C4-C5 -61°; C5 on C6 equatorial; C11 on C10 equatorial; S14 on C15 equatorial; S16 on C15 axial; S9 on C10 equatorial; S16 on C15 axial; C6 on C15 equatorial	2.01
3	C1-C2-C4-C5 -58°	12.38
4	C1-C2-C4-C5 73°	12.63
5	C1-C2-C4-C5 65°	23.34

CC(C)[C@H]1C[C@H]2CCS[C@H]3CCCS[C@@]23S1:

conformer	shape	relative energy (kJ/mol)
1	C1-C2-C4-C5 57°; C5 on C6 equatorial; C11 on C10 equatorial; S14 on C15 axial; S16 on C15 equatorial; S9 on C10 axial; S16 on C15 axial; C6 on C15 equatorial	0.00
2	C1-C2-C4-C5 172°; C5 on C6 equatorial; C11 on C10 equatorial; S14 on C15 axial; S16 on C15 equatorial; S9 on C10 axial; S16 on C15 axial; C6 on C15 equatorial	3.06
3	C1-C2-C4-C5 -61°; C5 on C6 equatorial; C11 on C10 equatorial; S14 on C15 axial; S16 on C15 equatorial; S9 on C10 axial; S16 on C15 axial; C6 on C15 equatorial	4.31
4	C1-C2-C4-C5 57°	20.28
5	C1-C2-C4-C5 -58°	24.04

CC(C)[C@H]1C[C@H]2CCS[C@@H]3CCCS[C@]23S1:

conformer	shape	relative energy (kJ/mol)
1	C1-C2-C4-C5 -175°	0.00
2	C1-C2-C4-C5 -55°	3.71
3	C1-C2-C4-C5 74°	4.42
4	C1-C2-C4-C5 -60°	12.82
5	C1-C2-C4-C5 59°	15.42